Calculated forces (eV/Å, ±0.009) and positions (Å), distorted molecules. Atoms in the order of the SMILES, hydrogens last

## CC(=O)N[C@](N)(C#N)Cc1ccccc1

Energy above the relaxed shape: 7.046 eV

atom Fx Fy Fz x y z
C1 9.270 6.711 9.938 1.474 -2.297 -1.752
C2 2.701 -0.255 4.470 1.229 -1.761 -0.221
O3 -4.007 -0.689 -5.425 2.179 -1.625 0.748
N4 6.846 -0.103 4.221 -0.074 -1.505 0.136
C5 0.273 -6.374 -0.363 -0.462 -0.944 1.452
N6 -15.735 -1.428 -1.113 0.040 -1.780 2.627
C7 -3.592 -0.026 0.554 -1.885 -1.043 1.384
N8 1.513 -0.194 -0.036 -3.053 -1.007 1.346
C9 5.723 3.283 -3.561 -0.078 0.369 1.609
C10 -2.535 1.096 0.099 -0.248 1.252 0.396
C11 2.944 -0.491 2.007 -1.513 1.860 0.134
C12 -9.582 -1.343 6.258 -1.543 2.794 -0.958
C13 10.361 -1.003 -4.781 -0.706 2.951 -1.847
C14 -6.285 1.021 2.268 0.660 2.269 -1.607
C15 0.947 -0.393 -1.263 0.807 1.508 -0.474
H16 -0.685 -0.186 -1.280 2.199 -1.495 -1.960
H17 -10.227 -1.662 -6.772 0.739 -2.463 -2.216
H18 2.253 -3.631 0.451 2.058 -3.083 -1.593
H19 -5.344 -0.358 -5.206 -0.567 -1.610 -0.605
H20 12.963 -1.516 -1.145 0.874 -1.903 2.579
H21 1.663 3.917 0.788 -0.425 -2.856 2.451
H22 -0.373 -0.210 -0.508 1.009 0.373 1.857
H23 -2.748 2.382 4.587 -0.415 0.709 2.450
H24 -0.190 0.849 -1.987 -2.165 1.676 1.044
H25 0.256 0.015 0.394 -2.526 3.255 -1.137
H26 -0.256 0.195 0.007 -0.787 3.544 -2.740
H27 3.515 0.311 -2.846 1.267 2.435 -2.364
H28 0.330 0.084 0.243 1.730 0.967 -0.336

## CO/C=C/C=C\OC(C)=O

Energy above the relaxed shape: 1.543 eV

atom Fx Fy Fz x y z
C1 -0.142 -0.953 -3.334 -0.973 -3.029 1.472
O2 2.021 3.608 3.426 -0.544 -2.457 2.588
C3 -0.858 -2.429 -4.412 -0.055 -1.129 2.529
C4 -2.737 -2.165 -2.616 0.133 -0.452 1.351
C5 2.203 1.421 3.334 0.569 0.887 1.270
C6 -0.967 -0.537 -1.388 0.774 1.713 0.253
O7 0.328 -2.335 5.038 0.299 1.236 -1.031
C8 -0.905 0.032 -3.441 0.457 2.042 -1.985
C9 4.491 0.658 -0.906 -0.059 1.421 -3.242
O10 1.390 3.265 -0.180 0.885 3.127 -1.866
H11 -0.202 -0.527 -0.114 -1.321 -4.002 1.757
H12 -0.588 0.004 0.692 -0.171 -3.129 0.683
H13 -0.351 0.064 -0.243 -1.783 -2.467 1.020
H14 0.698 0.774 2.535 0.363 -0.817 3.401
H15 1.143 0.623 3.062 -0.299 -0.852 0.277
H16 -0.699 -0.194 -1.649 0.980 1.259 2.281
H17 -0.230 -0.624 0.023 1.176 2.727 0.257
H18 -0.410 -0.088 0.181 0.508 0.510 -3.448
H19 -4.172 -1.027 0.324 -1.033 1.270 -3.147
H20 -0.011 0.430 -0.331 0.131 2.081 -4.065

## CSC[C@H](C(=O)O)c1ccccc1

Energy above the relaxed shape: 9.183 eV

atom Fx Fy Fz x y z
C1 -0.229 -2.611 0.456 0.181 2.455 -1.166
S2 -0.235 -0.032 0.159 0.205 2.811 0.540
C3 -4.426 2.277 11.256 1.188 1.418 0.886
C4 5.444 -1.925 -1.007 0.358 0.226 1.462
C5 6.596 0.571 -1.850 1.259 -0.936 2.119
O6 -8.696 0.758 1.756 2.670 -1.116 1.874
O7 4.320 -2.786 0.527 0.490 -1.738 2.861
C8 -2.417 -1.097 -3.270 -0.271 -0.480 0.395
C9 -2.145 1.554 -3.679 0.492 -1.224 -0.490
C10 10.323 -2.955 -1.002 -0.305 -1.506 -1.799
C11 0.544 7.583 15.448 -1.468 -1.446 -2.282
C12 -4.356 -3.109 -6.666 -2.191 -0.741 -1.068
C13 4.854 1.832 6.059 -1.782 -0.281 0.043
H14 -1.700 4.291 -2.405 -0.201 3.251 -1.589
H15 0.387 -0.475 0.611 -0.462 1.660 -1.552
H16 1.211 -0.441 -0.827 1.189 2.381 -1.443
H17 5.875 -1.858 -4.674 1.961 1.182 0.408
H18 -1.412 -1.388 -3.168 1.784 1.878 2.057
H19 -2.781 1.718 2.931 -0.234 0.424 2.233
H20 -2.876 3.090 -0.987 1.220 -2.546 3.143
H21 -2.210 -0.343 1.254 1.634 -1.200 -0.707
H22 -0.155 0.174 1.392 0.402 -1.904 -2.614
H23 -6.141 -4.251 -10.752 -1.902 -1.748 -2.981
H24 -0.516 0.620 0.052 -3.257 -0.778 -1.227
H25 0.742 -1.197 -1.614 -2.379 0.287 0.849